## Reaction energies, calculated (gas phase, 298.15 K, ±0.7 kcal/mol)

reaction: type | heat of reaction (kcal/mol)
- CCC(CO)OP(=O)(O)O + chlorine (ClCl) → CC(Cl)C(CO)OP(=O)(O)O + hydrogen chloride (Cl): chlorination of a saturated carbon | -27.1
- CN(C)C(=O)C(=O)CCl + chlorine (ClCl) → CN(CCl)C(=O)C(=O)CCl + hydrogen chloride (Cl): chlorination of a saturated carbon | -29.0
- COCOCc1ccc([N+](=O)[O-])cc1 + methane (C) → COCOC + Cc1ccc([N+](=O)[O-])cc1: exchange of groups with methane | 3.9
- O=C(C[N+](=O)[O-])N=Cc1ccc([N+](=O)[O-])cc1 + methane (C) → CC[N+](=O)[O-] + O=CN=Cc1ccc([N+](=O)[O-])cc1: exchange of groups with methane | 4.5